Calculated conformers (gas phase, atoms numbered as in the SMILES, hydrogens last, from a machine-learned potential, ±0.4 kJ/mol)

O=S(=O)(N[C@H]1NC[C@H]2CCCC[C@@]23CC[C@@H]13)C1CCCCCC1

{"conformer": "1", "shape": "O1-S2-N4-C5 46°; S2-N4-C5-N6 81°; O1-S2-C17-C18 -175°", "delta_e_kj_per_mol": 0.00}
{"conformer": "2", "shape": "O1-S2-N4-C5 7°; S2-N4-C5-N6 115°; O1-S2-C17-C18 74°", "delta_e_kj_per_mol": 5.77}
{"conformer": "3", "shape": "O1-S2-N4-C5 143°; S2-N4-C5-N6 115°; O1-S2-C17-C18 -58°", "delta_e_kj_per_mol": 14.74}
{"conformer": "4", "shape": "O1-S2-N4-C5 11°; S2-N4-C5-N6 158°; O1-S2-C17-C18 69°", "delta_e_kj_per_mol": 17.34}
{"conformer": "5", "shape": "O1-S2-N4-C5 134°; S2-N4-C5-N6 135°; O1-S2-C17-C18 170°", "delta_e_kj_per_mol": 19.14}

O=S(=O)(N[C@H]1NC[C@@H]2CCCC[C@]23CC[C@H]13)C1CCCCCC1

{"conformer": "1", "shape": "O1-S2-N4-C5 2°; S2-N4-C5-N6 62°; O1-S2-C17-C18 -73°", "delta_e_kj_per_mol": 0.00}
{"conformer": "2", "shape": "O1-S2-N4-C5 151°; S2-N4-C5-N6 148°; O1-S2-C17-C18 -79°", "delta_e_kj_per_mol": 9.91}
{"conformer": "3", "shape": "O1-S2-N4-C5 -4°; S2-N4-C5-N6 67°; O1-S2-C17-C18 -66°", "delta_e_kj_per_mol": 13.52}
{"conformer": "4", "shape": "O1-S2-N4-C5 -12°; S2-N4-C5-N6 87°; O1-S2-C17-C18 -61°; N4 on C5 equatorial; C9 on C8 equatorial; C12 on C13 equatorial; C14 on C13 axial; C15 on C16 axial; C7 on C8 equatorial; C14 on C13 axial; C16 on C13 equatorial", "delta_e_kj_per_mol": 19.46}
{"conformer": "5", "shape": "O1-S2-N4-C5 161°; S2-N4-C5-N6 119°; O1-S2-C17-C18 52°; N4 on C5 equatorial; C9 on C8 equatorial; C12 on C13 equatorial; C14 on C13 axial; C15 on C16 axial; C7 on C8 equatorial; C14 on C13 axial; C16 on C13 equatorial", "delta_e_kj_per_mol": 19.86}

O=S(=O)(N[C@H]1NCCCO1)[C@@H]1Cc2ccccc21

{"conformer": "1", "shape": "O1-S2-N4-C5 -46°; S2-N4-C5-N6 165°; O1-S2-C11-C12 -90°; N4 on C5 equatorial", "delta_e_kj_per_mol": 0.00}
{"conformer": "2", "shape": "O1-S2-N4-C5 -19°; S2-N4-C5-N6 92°; O1-S2-C11-C12 161°; N4 on C5 equatorial", "delta_e_kj_per_mol": 3.39}
{"conformer": "3", "shape": "O1-S2-N4-C5 22°; S2-N4-C5-N6 86°; O1-S2-C11-C12 169°; N4 on C5 equatorial", "delta_e_kj_per_mol": 6.40}
{"conformer": "4", "shape": "O1-S2-N4-C5 -179°; S2-N4-C5-N6 157°; O1-S2-C11-C12 163°; N4 on C5 equatorial", "delta_e_kj_per_mol": 12.69}
{"conformer": "5", "shape": "O1-S2-N4-C5 -22°; S2-N4-C5-N6 81°; O1-S2-C11-C12 -58°; N4 on C5 axial", "delta_e_kj_per_mol": 14.31}

O=S(=O)(N[C@H]1NCCCS1)[C@H]1NCCCO1

{"conformer": "1", "shape": "O1-S2-N4-C5 40°; S2-N4-C5-N6 69°; O1-S2-C11-N12 83°; N4 on C5 equatorial; S2 on C11 equatorial", "delta_e_kj_per_mol": 0.00}
{"conformer": "2", "shape": "O1-S2-N4-C5 52°; S2-N4-C5-N6 104°; O1-S2-C11-N12 -157°; N4 on C5 equatorial; S2 on C11 equatorial; hydrogen bond N12-H···N6 2.19 Å", "delta_e_kj_per_mol": 11.25}
{"conformer": "3", "shape": "O1-S2-N4-C5 -161°; S2-N4-C5-N6 99°; O1-S2-C11-N12 77°; N4 on C5 equatorial; S2 on C11 equatorial", "delta_e_kj_per_mol": 15.15}
{"conformer": "4", "shape": "O1-S2-N4-C5 43°; S2-N4-C5-N6 143°; O1-S2-C11-N12 84°; N4 on C5 equatorial; S2 on C11 equatorial", "delta_e_kj_per_mol": 19.72}
{"conformer": "5", "shape": "O1-S2-N4-C5 -176°; S2-N4-C5-N6 125°; O1-S2-C11-N12 56°; N4 on C5 equatorial; S2 on C11 equatorial", "delta_e_kj_per_mol": 21.37}

O=S(=O)(NC1O[C@H]2CCC[C@@H]2O1)c1nnn[nH]1

{"conformer": "1", "shape": "O1-S2-N4-C5 -178°; S2-N4-C5-O6 -51°; O1-S2-C13-N14 -61°", "delta_e_kj_per_mol": 0.00}
{"conformer": "2", "shape": "O1-S2-N4-C5 178°; S2-N4-C5-O6 157°; O1-S2-C13-N14 60°", "delta_e_kj_per_mol": 5.93}
{"conformer": "3", "shape": "O1-S2-N4-C5 -163°; S2-N4-C5-O6 -86°; O1-S2-C13-N14 34°; hydrogen bond N17-H···O6 1.89 Å", "delta_e_kj_per_mol": 8.98}
{"conformer": "4", "shape": "O1-S2-N4-C5 42°; S2-N4-C5-O6 34°; O1-S2-C13-N14 -169°", "delta_e_kj_per_mol": 14.93}

O=S(=O)(N[C@H]1O[C@@H]2CCC[C@@H]2O1)c1nnn[nH]1

{"conformer": "1", "shape": "O1-S2-N4-C5 -176°; S2-N4-C5-O6 -174°; O1-S2-C13-N14 -60°", "delta_e_kj_per_mol": 0.00}
{"conformer": "2", "shape": "O1-S2-N4-C5 -43°; S2-N4-C5-O6 -175°; O1-S2-C13-N14 169°", "delta_e_kj_per_mol": 10.43}
{"conformer": "3", "shape": "O1-S2-N4-C5 52°; S2-N4-C5-O6 104°; O1-S2-C13-N14 -47°", "delta_e_kj_per_mol": 16.33}
{"conformer": "4", "shape": "O1-S2-N4-C5 161°; S2-N4-C5-O6 24°; O1-S2-C13-N14 -72°", "delta_e_kj_per_mol": 18.02}